Conformers of C[C@H]1CC[C@H](Cc2nnno2)[C@H](C(=O)O)CC[C@H]1F, computed (gas phase, atoms numbered as in the SMILES, hydrogens last, ±0.1 kcal/mol)

{"conformer": "1", "shape": "C4-C5-C6-C7 176°; C5-C6-C7-N8 111°; C5-C12-C13-O14 -17°; C12-C13-O15-H32 -180°", "delta_e_kcal_per_mol": 0.00}
{"conformer": "2", "shape": "C4-C5-C6-C7 69°; C5-C6-C7-N8 38°; C5-C12-C13-O14 -13°; C12-C13-O15-H32 179°", "delta_e_kcal_per_mol": 0.36}
{"conformer": "3", "shape": "C4-C5-C6-C7 -180°; C5-C6-C7-N8 108°; C5-C12-C13-O14 -19°; C12-C13-O15-H32 180°", "delta_e_kcal_per_mol": 0.56}
{"conformer": "4", "shape": "C4-C5-C6-C7 169°; C5-C6-C7-N8 -23°; C5-C12-C13-O14 -88°; C12-C13-O15-H32 -179°", "delta_e_kcal_per_mol": 0.88}
{"conformer": "5", "shape": "C4-C5-C6-C7 68°; C5-C6-C7-N8 40°; C5-C12-C13-O14 -83°; C12-C13-O15-H32 -179°", "delta_e_kcal_per_mol": 1.19}